A distorted molecule, calculated positions (Å) and forces (kcal/mol/Å, ±0.2). Atoms in the order of the SMILES, hydrogens last

**C=C[C@@H](OC/C=C\Br)P(C)C**

Energy above the relaxed shape: 7.3 kcal/mol

atom x y z Fx Fy Fz
C1 1.496 -1.421 -1.889 19.0 -13.9 -18.6
C2 0.578 -0.472 -1.879 2.0 2.2 -16.2
C3 0.033 0.162 -0.662 -28.1 -4.8 3.3
O4 0.345 -0.514 0.528 2.8 -17.9 5.1
C5 -0.482 -1.664 0.741 4.7 2.9 27.8
C6 -1.807 -1.219 1.309 75.9 -1.3 12.5
C7 -2.948 -1.345 0.765 -92.7 -10.9 -53.2
Br8 -3.286 -2.176 -0.962 6.5 5.8 14.8
P9 0.554 1.899 -0.549 12.4 18.0 -11.1
C10 -0.210 2.364 1.014 -3.6 6.5 29.9
C11 2.286 1.665 0.007 9.7 28.2 -43.6
H12 1.928 -1.785 -0.980 1.7 -4.7 8.1
H13 1.893 -1.830 -2.832 -8.0 6.3 13.7
H14 0.217 -0.095 -2.828 -3.9 2.0 1.8
H15 -1.071 0.186 -0.784 5.7 3.7 1.6
H16 0.032 -2.251 1.530 -3.7 4.8 -14.0
H17 -0.602 -2.268 -0.156 1.0 1.3 -1.5
H18 -1.774 -0.698 2.238 2.8 6.8 14.5
H19 -3.901 -0.976 1.136 8.8 -2.3 2.9
H20 -1.290 2.406 0.914 -4.3 -2.2 -2.1
H21 0.034 1.697 1.866 -1.2 5.1 -12.6
H22 0.095 3.383 1.300 1.1 -6.7 -4.9
H23 2.361 1.025 0.831 3.0 -18.8 30.3
H24 2.716 2.669 0.208 -5.4 -14.9 0.9
H25 2.859 1.236 -0.840 -6.0 4.9 10.7